A distorted molecule: calculated positions (Å) and forces (meV/Å, ±9); atoms in the order of the SMILES, hydrogens last

S/C=C/[C@H]1C[C@H]1C1CC1

Energy above the relaxed shape: 2844 meV

{"atoms": ["S", "C", "C", "C", "C", "C", "C", "C", "C", "H", "H", "H", "H", "H", "H", "H", "H", "H", "H", "H", "H"],
 "positions": [[-1.428, -3.764, -0.716], [-0.193, -2.714, -0.167], [-0.326, -1.639, 0.836], [0.84, -0.654, 1.035], [1.951, -0.299, 0.073], [0.81, 0.69, 0.451], [-0.128, 1.05, -0.625], [-0.118, 2.463, -1.088], [-1.416, 1.992, -0.147], [-2.437, -3.281, 0.254], [0.61, -2.592, -0.772], [-1.259, -1.504, 1.309], [1.049, -0.79, 2.118], [1.86, -0.839, -0.853], [2.992, -0.284, 0.351], [1.219, 1.423, 1.092], [-0.608, 0.245, -1.208], [0.559, 3.29, -0.691], [-0.501, 2.625, -2.059], [-1.266, 2.525, 0.964], [-2.294, 1.952, -0.544]],
 "forces": [[-2162.0, 348.0, 1676.0], [-2569.0, 4558.0, 4908.0], [2613.0, -3207.0, -4964.0], [-1442.0, -2142.0, 2132.0], [-1249.0, -1146.0, -184.0], [1610.0, -907.0, -936.0], [-2897.0, 1467.0, 1423.0], [-1819.0, 299.0, 1408.0], [9902.0, 2032.0, 4489.0], [1666.0, -935.0, -1729.0], [2553.0, -312.0, -1694.0], [-703.0, 207.0, 805.0], [482.0, 853.0, -733.0], [-248.0, 295.0, -487.0], [-102.0, 556.0, 642.0], [-243.0, 1164.0, 397.0], [1092.0, 479.0, -103.0], [-897.0, -1670.0, -421.0], [156.0, 289.0, -1053.0], [-728.0, -1806.0, -3100.0], [-5018.0, -420.0, -2479.0]]}